Distorted molecules: calculated forces (eV/Å, ±0.009) and positions (Å); atoms in the order of the SMILES, hydrogens last

## NC(=O)C(O)(O)CCCl

Energy above the relaxed shape: 4.856 eV

atom,Fx (eV/Å),Fy (eV/Å),Fz (eV/Å),x (Å),y (Å),z (Å)
N1,-1.768,0.840,-1.476,-1.735,-0.544,-1.468
C2,-0.937,0.965,6.166,-0.452,-0.604,-1.661
O3,2.820,0.117,-4.454,0.143,-0.343,-2.619
C4,7.696,-0.995,-2.600,0.097,-0.513,-0.225
O5,-3.700,0.517,-3.630,1.652,-0.887,-0.396
O6,-5.650,-1.654,-7.696,-0.514,-1.361,0.504
C7,5.068,6.658,1.379,0.080,0.823,0.247
C8,1.267,-1.739,-2.631,1.100,1.243,1.628
Cl9,-0.081,0.206,0.260,0.715,0.139,2.969
H10,-1.933,0.262,-4.706,-2.295,-0.690,-2.200
H11,-0.438,-1.468,4.128,-2.327,-0.919,-0.836
H12,2.091,-0.259,3.074,1.471,-0.856,-1.453
H13,3.338,-1.448,9.867,-0.304,-1.540,1.288
H14,-4.626,1.324,1.741,-0.847,0.919,0.556
H15,-0.445,-2.623,0.909,0.321,1.761,-0.452
H16,-1.171,0.128,0.436,2.113,0.910,1.247
H17,-1.526,-0.831,-0.765,1.343,2.270,2.029

Bond to hydrogen, length, relaxed length, force on H away from its neighbour:
N1–H10 0.933 1.005 4.811
N1–H11 0.944 1.005 3.623
O5–H12 1.073 0.968 -3.389
O6–H13 0.831 0.963 10.463
C7–H14 0.982 1.090 5.045
C7–H15 1.194 1.093 -2.682
C8–H16 1.132 1.085 -1.232
C8–H17 1.129 1.085 -1.356

## COP(=O)(CC(=O)OCC(F)(F)F)OC

Energy above the relaxed shape: 2.599 eV

atom,Fx (eV/Å),Fy (eV/Å),Fz (eV/Å),x (Å),y (Å),z (Å)
C1,1.001,0.193,1.885,-1.048,1.344,-2.994
O2,0.129,-1.194,-0.890,-1.225,1.411,-1.488
P3,-2.809,-4.171,-9.145,-1.586,0.057,-0.708
O4,3.878,2.957,2.997,-2.826,-0.726,-1.349
C5,1.060,-3.516,4.825,-1.685,0.587,0.855
C6,-2.029,-8.708,-1.049,-0.392,1.053,1.470
O7,3.199,7.968,0.913,-0.116,2.132,1.466
O8,1.412,1.533,0.090,0.341,-0.093,1.861
C9,-3.412,3.012,1.715,1.762,0.182,2.274
C10,1.733,0.108,1.042,2.695,-0.152,1.209
F11,0.474,0.331,-0.606,2.488,0.555,0.131
F12,-1.410,0.272,-0.942,3.988,0.032,1.708
F13,0.029,-1.513,-0.916,2.602,-1.420,0.943
O14,-0.918,2.314,1.188,-0.277,-0.878,-1.035
C15,0.896,-1.178,-6.692,-0.339,-2.226,-0.658
H16,-0.681,-0.465,-0.031,-1.926,0.984,-3.476
H17,-0.669,0.391,0.305,-0.153,0.737,-3.243
H18,0.187,0.191,-0.304,-0.900,2.385,-3.218
H19,-2.118,1.917,0.225,-2.354,1.350,0.914
H20,0.194,1.724,-0.766,-2.026,-0.367,1.427
H21,0.371,-0.378,0.252,1.892,-0.414,3.152
H22,0.263,-1.894,-0.678,1.795,1.303,2.573
H23,-0.068,-0.592,5.685,-0.287,-2.384,0.296
H24,0.202,0.260,0.498,-1.194,-2.719,-1.152
H25,-0.916,0.435,0.403,0.590,-2.692,-1.099

Bond to hydrogen, length, relaxed length, force on H away from its neighbour:
C1–H16 1.064 1.087 0.733
C1–H17 1.110 1.088 -0.822
C1–H18 1.075 1.083 0.274
C5–H19 1.016 1.087 2.846
C5–H20 1.163 1.090 -1.847
C9–H21 1.069 1.085 0.463
C9–H22 1.161 1.087 -1.996
C15–H23 0.968 1.089 5.693
C15–H24 1.104 1.087 -0.496
C15–H25 1.129 1.084 -1.091

## C[Si](C)(C)c1cc([SiH3])on1

Energy above the relaxed shape: 0.465 eV

atom,Fx (eV/Å),Fy (eV/Å),Fz (eV/Å),x (Å),y (Å),z (Å)
C1,-0.324,-0.349,0.051,-0.742,-1.165,2.602
Si2,-0.080,0.016,-0.768,-1.079,-0.228,1.031
C3,-0.006,-0.170,1.823,-2.361,-1.117,-0.059
C4,-1.706,-0.880,0.239,-1.649,1.541,1.327
C5,-4.420,0.830,0.889,0.536,-0.134,0.006
C6,1.058,0.494,-2.050,0.750,0.438,-1.236
C7,0.537,-1.020,1.925,2.067,0.225,-1.500
Si8,-0.293,1.202,-1.160,3.216,0.631,-2.856
O9,-1.108,1.127,-1.425,2.622,-0.466,-0.384
N10,3.549,-1.793,1.517,1.556,-0.626,0.523
H11,0.000,0.071,0.058,0.027,-0.674,3.194
H12,0.518,-0.076,-0.229,-1.676,-1.213,3.198
H13,-0.285,0.493,0.070,-0.381,-2.190,2.395
H14,0.687,0.101,-0.679,-3.328,-1.162,0.508
H15,-0.042,-0.040,-0.111,-2.029,-2.141,-0.225
H16,-0.276,0.311,-0.631,-2.475,-0.620,-0.996
H17,0.043,-0.058,0.290,-1.818,2.062,0.376
H18,0.542,0.524,0.367,-0.949,2.074,1.928
H19,1.207,0.126,-0.799,-2.637,1.507,1.903
H20,-0.240,0.098,0.098,0.071,0.907,-1.921
H21,0.057,-0.086,0.148,4.301,1.522,-2.420
H22,0.253,-0.520,-0.137,3.744,-0.552,-3.488
H23,0.331,-0.401,0.515,2.406,1.398,-3.889

Bond to hydrogen, length, relaxed length, force on H away from its neighbour:
C1–H11 1.088 1.089 0.064
C1–H12 1.109 1.090 -0.556
C1–H13 1.106 1.089 -0.563
C3–H14 1.122 1.091 -0.939
C3–H15 1.089 1.090 0.042
C3–H16 1.067 1.091 0.729
C4–H17 1.097 1.091 -0.285
C4–H18 1.065 1.091 0.825
C4–H19 1.144 1.090 -1.448
C6–H20 1.072 1.076 0.132
Si8–H21 1.470 1.472 0.034
Si8–H22 1.441 1.472 0.580
Si8–H23 1.520 1.473 -0.729